# Acidities of O=C(O)CN=CCCl, calculated (isolated molecules, 298.15 K, from a machine-learned potential, ±0.02 eV)

ion formed	atom	deprotonation enthalpy (eV)
O=C([O-])CN=CCCl	O	14.532